Bond strengths, computed (isolated molecules, 298.15 K, ±0.02 eV):

NC(=O)c1cc(F)[nH]n1

bond: radicals formed; bond dissociation enthalpy (eV)
C-N: [NH2] (amino radical) + O=[C]c1cc(F)[nH]n1; 4.449
C-C: N[C]=O + Fc1c[c]n[nH]1; 4.675
C-F: NC(=O)c1c[c][nH]n1 + [F] (fluorine atom); 5.559
N-H: [NH]C(=O)c1cc(F)[nH]n1 + [H] (hydrogen atom); 5.013
C-H: NC(=O)c1[c]c(F)[nH]n1 + [H] (hydrogen atom); 5.372
N-H: NC(=O)C1=N[N]C(F)=C1 + [H] (hydrogen atom); 4.431

NC(=O)c1cc(O)n[nH]1

C-N: [NH2] (amino radical) + O=[C]c1cc(O)n[nH]1; 4.394
C-C: N[C]=O + Oc1c[c][nH]n1; 4.745
C-O: NC(=O)c1c[c]n[nH]1 + [OH] (hydroxyl radical); 5.110
N-H: [NH]C(=O)c1cc(O)n[nH]1 + [H] (hydrogen atom); 4.883
C-H: NC(=O)c1[c]c(O)n[nH]1 + [H] (hydrogen atom); 5.259
O-H: NC(=O)c1cc([O])n[nH]1 + [H] (hydrogen atom); 3.834
N-H: NC(=O)C1=CC(O)=N[N]1 + [H] (hydrogen atom); 4.250